## Enthalpies of isomers (computed, isolated molecules, 298.15 K)

### C8H13FN2O (±2 kJ/mol)

isomer	relative enthalpy (kJ/mol)
CC[C@H](CO)n1c(N)ccc1F	0.0
C=C[C@H](N/C=C/CF)NC(C)=O	23.0

### C13H13NS (±1 kJ/mol)

isomer	relative enthalpy (kJ/mol)
C=C[C@H](S/C=C\C#N)c1ccc(C)cc1	0.0
C=C[C@H](S/C=C/C#N)c1ccc(C)cc1	0.3

### C8H15FN2O2S (±1 kJ/mol)

isomer	relative enthalpy (kJ/mol)
NS(=O)(=O)[C@H]1C[C@]2(F)CCCC[C@@H]2N1	2.1
NS(=O)(=O)[C@H]1C[C@@]2(F)CCCC[C@H]2N1	0.0
NS(=O)(=O)[C@H]1C[C@@]2(F)CCCC[C@@H]2N1	2.1
NS(=O)(=O)[C@H]1C[C@]2(F)CCCC[C@H]2N1	5.6

### C6H8S (±0.7 kJ/mol)

isomer	relative enthalpy (kJ/mol)
C#CC/C=C/SC	0.9
C#CC/C=C\SC	0.0